# Calculated vibrations (isolated molecules, harmonic)

## CNCNc1cc(P(C)C)oc1NC, C9H18N3OP

Frequencies (harmonic, cm-1): 25, 38, 57, 84, 88, 114, 144, 149, 164, 175, 194, 204, 212, 236, 261, 272, 316, 339, 379, 430, 458, 517, 538, 598, 642, 686, 702, 716, 720, 765, 819, 827, 836, 867, 888, 918, 924, 951, 972, 1030, 1063, 1077, 1107, 1136, 1153, 1161, 1173, 1188, 1215, 1240, 1304, 1312, 1327, 1335, 1406, 1411, 1448, 1461, 1464, 1471, 1476, 1484, 1486, 1498, 1500, 1507, 1510, 1523, 1529, 1538, 1574, 1705, 2968, 2983, 3003, 3031, 3033, 3039, 3096, 3101, 3120, 3121, 3131, 3131, 3140, 3141, 3238, 3444, 3530, 3602
Zero-point energy: 717 kJ/mol
Entropy at 298.15 K (vibrations below 60 cm^-1 counted as 60): 548.8 J/(mol K)
Rotational constants (GHz): 1.268, 0.300, 0.267

## CCc1cccc(C(=O)CC(C)=O)c1, C12H14O2

Frequencies (harmonic, cm-1): 21, 36, 40, 73, 114, 136, 147, 160, 181, 237, 310, 324, 358, 404, 428, 461, 500, 508, 537, 577, 630, 691, 711, 750, 792, 810, 846, 866, 916, 930, 951, 983, 998, 1006, 1017, 1050, 1070, 1086, 1094, 1123, 1157, 1183, 1218, 1251, 1271, 1277, 1319, 1339, 1355, 1364, 1401, 1414, 1466, 1472, 1481, 1486, 1496, 1505, 1515, 1527, 1632, 1653, 1726, 1772, 3037, 3044, 3045, 3082, 3085, 3117, 3119, 3120, 3153, 3168, 3172, 3184, 3195, 3212
Zero-point energy: 609 kJ/mol
Entropy at 298.15 K (vibrations below 60 cm^-1 counted as 60): 496.8 J/(mol K)
Rotational constants (GHz): 0.959, 0.499, 0.355